# Calculated heats of reaction (isolated molecules, 298.15 K, machine-learned potential, ±3 kJ/mol)

reaction,type,heat of reaction (kJ/mol),Gibbs energy of reaction (kJ/mol)
CN(C)C(Br)CO + methane (C) -> CC(Br)N(C)C + methanol (CO),exchange of groups with methane,26,18
CN(C)C(Br)CO + chlorine (ClCl) -> CN(C)C(Br)C(O)Cl + hydrogen chloride (Cl),chlorination of a saturated carbon,-131,-127
CN(C)CC(Br)CC#N + chlorine (ClCl) -> CN(C)CC(Cl)(Br)CC#N + hydrogen chloride (Cl),chlorination of a saturated carbon,-108,-104
CN(C)CC(Br)CC#N + hydrogen chloride (Cl) -> CN(C)CC(Cl)CC#N + hydrogen bromide (Br),exchange of bromine for chlorine,8,8
COC(=O)C(Br)CC(F)F -> COC(=O)C=CC(F)F + hydrogen bromide (Br),loss of hydrogen bromide,66,20
COC(=O)C(Br)CC(F)F + chlorine (ClCl) -> COC(=O)C(Br)CC(F)(F)Cl + hydrogen chloride (Cl),chlorination of a saturated carbon,-120,-115
COC(=O)C(Br)CC1CCC1 + ammonia (N) -> COC(=O)C(N)CC1CCC1 + hydrogen bromide (Br),exchange of bromine for amino,8,10
COC(=O)C(Br)CC1CCC1 + water (O) -> methanol (CO) + O=C(O)C(Br)CC1CCC1,hydrolysis of the C(=O)-O bond,23,18
COC(=O)C(Br)CC1CO1 + methane (C) -> BrCCC1CO1 + methyl acetate (COC(C)=O),exchange of groups with methane,4,-8
COC(=O)C(Br)CC1CO1 + water (O) -> COC(=O)C(Br)CC(O)CO,opening of the epoxide with water,-92,-48
COC(=O)C(C)Br + chlorine (ClCl) -> CC(Br)C(=O)OCCl + hydrogen chloride (Cl),chlorination of a saturated carbon,-117,-114
COC(=O)C(C)Br + chlorine (ClCl) -> COC(=O)C(C)(Cl)Br + hydrogen chloride (Cl),chlorination of a saturated carbon,-102,-98
COCC(Br)C1CCC1 + hydrogen ([H][H]) -> CCC(C)C(Br)COC,opening of the four-membered ring with hydrogen,-145,-112
COCC(Br)C1CCC1 -> COC=CC1CCC1 + hydrogen bromide (Br),loss of hydrogen bromide,60,17
COCC(Br)CCC(=O)O + hydrogen chloride (Cl) -> COCC(Cl)CCC(=O)O + hydrogen bromide (Br),exchange of bromine for chlorine,8,7
COCC(Br)CCC(=O)O -> COC=CCCC(=O)O + hydrogen bromide (Br),loss of hydrogen bromide,59,14
COCC(Br)Cc1ccc(N)cc1 + ammonia (N) -> COCC(N)Cc1ccc(N)cc1 + hydrogen bromide (Br),exchange of bromine for amino,19,20
COCC(Br)Cc1ccc(N)cc1 + chlorine (ClCl) -> COCC(Br)Cc1ccc(N)c(Cl)c1 + hydrogen chloride (Cl),chlorination of the aromatic ring,-130,-126
COCC(C)Br -> C=CCOC + hydrogen bromide (Br),loss of hydrogen bromide,85,41
COCC(C)Br + hydrogen chloride (Cl) -> COCC(C)Cl + hydrogen bromide (Br),exchange of bromine for chlorine,8,8
COCCC(Br)N(C)C + chlorine (ClCl) -> COCC(Cl)C(Br)N(C)C + hydrogen chloride (Cl),chlorination of a saturated carbon,-109,-107
COCCC(Br)N(C)C -> COCC=CN(C)C + hydrogen bromide (Br),loss of hydrogen bromide,86,40
COCCC(Br)Oc1ccccc1 + hydrogen chloride (Cl) -> COCCC(Cl)Oc1ccccc1 + hydrogen bromide (Br),exchange of bromine for chlorine,6,6
COCCC(Br)Oc1ccccc1 + methane (C) -> CC(Br)Oc1ccccc1 + CCOC,exchange of groups with methane,14,4